Binding of pairs of molecules (calculated, gas phase, best geometry found, against the relaxed molecules far apart, ±0.4 kJ/mol)

pair: interaction energy (kJ/mol) | closest contact
- methanol (CO) with dimethyl disulfide (CSSC): -21 | H···S 2.44 Å
- C=CCC(=O)S with tetrahydrofuran (C1CCOC1): -24 | H···O 2.44 Å
- C=C(C)CC=S with aniline (Nc1ccccc1): -25 | H···H 2.61 Å
- NCC(=S)Br with trimethylamine (CN(C)C): -28 | H···N 2.11 Å
- N=CC[N+](=O)[O-] with acetaldehyde (CC=O): -30 | H···O 2.57 Å
- hydrogen fluoride (F) with ethylene glycol (OCCO): -45 | H···O 1.65 Å